Relaxed molecules, calculated positions (Å). Atoms in no particular order

H1: at (-3.557, 2.668, 0.984)
H2: at (-1.286, 1.091, 2.340)
H3: at (0.747, 0.071, 1.451)
H4: at (3.796, 1.055, -0.275)
O5: at (2.099, 1.164, -2.283)
H6: at (0.949, -1.289, -2.088)
H7: at (-1.176, -0.434, -2.345)
N8: at (3.129, 0.312, -0.409)
O9: at (3.601, -0.969, 1.462)
H10: at (-4.524, 1.272, 0.520)
H11: at (1.885, -2.592, 1.463)
C12: at (1.196, -0.818, -1.140)
C13: at (-0.063, -0.253, -0.523)
C14: at (2.033, -1.732, -0.235)
C15: at (-2.351, 0.477, -0.801)
H16: at (-3.222, 0.583, -1.434)
C17: at (2.159, 0.342, -1.410)
H18: at (2.635, -2.384, -0.881)
H19: at (-3.776, 1.341, 2.117)
C20: at (3.024, -0.781, 0.420)
C21: at (-1.196, -0.101, -1.315)
C22: at (-2.402, 0.923, 0.517)
C23: at (-3.635, 1.583, 1.065)
C24: at (-1.265, 0.763, 1.309)
O25: at (1.313, -2.481, 0.695)
C26: at (-0.110, 0.186, 0.800)

SMILES: Cc1ccc([C@H]2C(=O)NC(=O)[C@H]2O)cc1

C1: at (1.440, -1.786, 1.080)
O2: at (0.775, 0.359, 2.115)
H3: at (0.576, -3.447, -0.077)
O4: at (-1.576, 0.833, -1.514)
C5: at (-0.005, -1.474, -0.780)
C6: at (0.068, -0.283, -0.165)
C7: at (-2.129, 2.066, -1.645)
H8: at (-1.869, 3.963, -0.620)
H9: at (0.822, -2.151, 1.902)
C10: at (-1.608, 2.927, -0.736)
H11: at (2.480, -1.974, 1.338)
C12: at (0.994, -2.453, -0.229)
H13: at (1.832, -2.566, -0.923)
H14: at (-0.053, 2.503, 0.847)
H15: at (-0.034, -0.048, 2.435)
C16: at (1.136, -0.291, 0.908)
H17: at (-0.660, -1.690, -1.611)
C18: at (-0.674, 0.910, -0.489)
H19: at (2.013, 0.260, 0.561)
H20: at (-2.868, 2.168, -2.417)
C21: at (-0.660, 2.173, 0.022)

SMILES: O[C@H]1CCC=C1c1ccco1

C1: at (-1.522, 1.865, -0.287)
H2: at (1.278, -2.478, 2.826)
H3: at (2.490, 0.366, 2.623)
H4: at (1.738, -1.464, 4.194)
H5: at (-2.408, 1.603, 0.294)
Si6: at (-0.936, 0.396, -1.283)
C7: at (1.832, -0.444, 2.327)
H8: at (0.469, 1.565, -2.944)
H9: at (0.025, -2.152, 1.234)
H10: at (-2.464, 0.747, -3.202)
C11: at (0.646, 0.788, -2.197)
C12: at (-2.252, -0.070, -2.511)
H13: at (2.970, -2.068, 3.106)
H14: at (-3.179, -0.331, -1.998)
H15: at (-0.764, 2.228, 0.408)
H16: at (1.061, 0.748, 0.799)
C17: at (1.018, -0.219, 1.284)
H18: at (1.437, 1.136, -1.533)
N19: at (-0.722, -1.001, -0.256)
C20: at (1.948, -1.688, 3.147)
H21: at (-1.792, 2.689, -0.949)
C22: at (0.059, -1.182, 0.733)
H23: at (1.012, -0.097, -2.719)
H24: at (-1.942, -0.937, -3.093)

SMILES: C/C=C\C=N/[Si](C)(C)C

H1: at (0.862, 0.838, -0.455)
Cl2: at (1.921, -3.596, 1.594)
O3: at (-1.397, 2.358, 0.007)
C4: at (-1.178, 1.045, 0.144)
C5: at (0.926, -3.153, 0.172)
N6: at (1.046, -1.749, -0.090)
C7: at (-0.008, -1.058, 0.120)
H8: at (-0.092, -3.474, 0.401)
C9: at (-0.293, 3.130, -0.445)
C10: at (-0.043, 0.369, -0.101)
H11: at (-0.639, 4.156, -0.484)
H12: at (0.542, 3.044, 0.251)
H13: at (-0.932, -1.526, 0.482)
H14: at (1.327, -3.722, -0.659)
H15: at (-2.066, 0.538, 0.499)
H16: at (0.022, 2.803, -1.436)

SMILES: CO/C=C/C=N/CCl